Electron affinities of radicals, computed (gas phase, 298.15 K, ±0.6 kcal/mol)

radical	anion	electron affinity (kcal/mol)
COC(=O)[CH]OC(=O)NCc1ccccc1	COC(=O)[CH-]OC(=O)NCc1ccccc1	41.5
COC(=O)[CH]OC(=O)NCSC	COC(=O)[CH-]OC(=O)NCSC	43.2
COC(=O)[CH]OC(=O)NC[N+](=O)[O-]	COC(=O)[CH-]OC(=O)NC[N+](=O)[O-]	45.6
COC(=O)COC(=O)N[CH]S(C)(=O)=O	COC(=O)COC(=O)N[CH-]S(C)(=O)=O	49.0
COC(=O)[CH]OC(=O)NCS(C)(=O)=O	COC(=O)[CH-]OC(=O)NCS(C)(=O)=O	52.1
[CH2]S(=O)(=O)CNC(=O)OCC(=O)OC	[CH2-]S(=O)(=O)CNC(=O)OCC(=O)OC	58.3
COC(=O)COC(=O)[N]Cc1ccccc1	COC(=O)COC(=O)[N-]Cc1ccccc1	70.5
COC(=O)COC(=O)[N]CSC	COC(=O)COC(=O)[N-]CSC	70.6
COC(=O)COC(=O)[N]C[N+](=O)[O-]	COC(=O)COC(=O)[N-]C[N+](=O)[O-]	86.6
COC(=O)COC(=O)[N]CS(C)(=O)=O	COC(=O)COC(=O)[N-]CS(C)(=O)=O	86.7